## Electron affinities of radicals, computed (gas phase, 298.15 K, machine-learned potential, ±2 kJ/mol)

radical            anion               electron affinity (kJ/mol)
[O]P(=O)(O)OC=CCO  O=P([O-])(O)OC=CCO  452